Reaction enthalpies from bond strengths, computed (gas phase, 298.15 K, bond dissociation enthalpies in kcal/mol, machine-learned potential, ±0.5 kcal/mol)

NC(=O)CSSCC=O + C -> CC(=O)CSSCC(N)=O + [H][H]
Broken: C-H in NC(=O)CSSCC=O 91.2, C-H in C 104.7
Formed: C-C in CC(=O)CSSCC(N)=O 87.3, H-H in [H][H] 104.1
ΔH = 195.9 - 191.4 = 4.5 kcal/mol

CSc1c[nH]c2cc(C(C)(C)C)ccc12 + F -> CC(C)(C)c1ccc2c(F)c[nH]c2c1 + CS
Broken: C-S in CSc1c[nH]c2cc(C(C)(C)C)ccc12 94.1, F-H in F 136.3
Formed: C-F in CC(C)(C)c1ccc2c(F)c[nH]c2c1 127.5, S-H in CS 86.1
ΔH = 230.4 - 213.6 = 16.8 kcal/mol

CCN1CCN(S)CC1 + S -> CS + CN1CCN(S)CC1
Broken: C-C in CCN1CCN(S)CC1 82.0, S-H in S 90.9
Formed: C-S in CS 74.4, C-H in CN1CCN(S)CC1 91.1
ΔH = 172.9 - 165.5 = 7.4 kcal/mol